Geometry (calculated, gas phase, Å, at the energy minimum)

C[S@](=O)[C@@H](O)C(=O)COc1ccccc1, C10H12O4S

Rotational constants (GHz): 0.990, 0.353, 0.311

27
C[S@](=O)[C@@H](O)C(=O)COc1ccccc1
C -0.72 -0.20 1.66
C -2.02 1.59 0.73
O -0.83 -1.20 -2.45
H 1.64 -2.66 -1.89
C -1.36 0.37 0.56
C 0.81 0.88 -2.50
S 0.53 -0.84 -2.93
H -1.37 -0.11 -0.41
O 3.02 -1.15 -2.06
H 0.57 1.07 -1.46
H -2.56 3.17 2.07
C 1.75 -1.59 -1.72
C 0.25 -1.93 0.36
H 0.15 1.45 -3.15
O 2.05 -0.33 0.23
C -2.05 2.23 1.96
C -0.74 0.43 2.90
H 0.58 -2.96 0.53
H 3.26 -0.52 -1.36
H -2.52 2.03 -0.12
O -0.06 -1.40 1.62
H -1.41 2.13 4.01
H -0.59 -1.96 -0.33
C 1.40 -1.20 -0.30
C -1.40 1.64 3.04
H -0.23 -0.04 3.73
H 1.85 1.13 -2.72

C[S@](=O)[C@@H](O)C(=O)C[N+](=O)[O-], C4H7NO5S

Rotational constants (GHz): 1.559, 0.679, 0.585

18
C[S@](=O)[C@@H](O)C(=O)C[N+](=O)[O-]
O 0.34 3.29 1.42
N 0.74 2.22 0.98
C -0.78 0.42 0.37
O -0.97 0.20 1.54
H 0.70 1.29 -0.91
H -1.76 -0.08 -1.50
O 0.95 -0.37 -2.19
S 0.19 -1.42 -1.47
H -0.70 2.36 -0.54
C -1.27 -0.57 -0.65
C 1.10 -1.83 0.02
C -0.01 1.61 -0.14
H 0.45 -2.38 0.69
H 1.92 -2.47 -0.30
O 1.70 1.59 1.39
H -2.02 -1.39 0.88
O -2.07 -1.54 -0.07
H 1.49 -0.92 0.48